Computed bond dissociation enthalpy by substituent (gas phase, 298.15 K, ±0.02 eV)

substituent,molecule,product,bond dissociation enthalpy (eV)
vinyl,C=CCC(C)N(C)C,C=C[CH]C(C)N(C)C + [H],3.675
phenyl,CC(Cc1ccccc1)N(C)C,CC([CH]c1ccccc1)N(C)C + [H],3.833
amino,CC(CN)N(C)C,CC([CH]N)N(C)C + [H],3.914
formyl,CC(CC=O)N(C)C,CC([CH]C=O)N(C)C + [H],3.946
dimethylamino,CC(CN(C)C)N(C)C,CC([CH]N(C)C)N(C)C + [H],3.958
methylthio,CSCC(C)N(C)C,CS[CH]C(C)N(C)C + [H],3.981
mercapto,CC(CS)N(C)C,CC([CH]S)N(C)C + [H],3.990
acetyl,CC(=O)CC(C)N(C)C,CC(=O)[CH]C(C)N(C)C + [H],4.002
cyano,CC(CC#N)N(C)C,CC([CH]C#N)N(C)C + [H],4.019
methoxycarbonyl,COC(=O)CC(C)N(C)C,COC(=O)[CH]C(C)N(C)C + [H],4.092
methoxy,COCC(C)N(C)C,CO[CH]C(C)N(C)C + [H],4.098
carbamoyl,CC(CC(N)=O)N(C)C,CC([CH]C(N)=O)N(C)C + [H],4.126
chloro,CC(CCl)N(C)C,CC([CH]Cl)N(C)C + [H],4.202
tert-butyl,CC(CC(C)(C)C)N(C)C,CC([CH]C(C)(C)C)N(C)C + [H],4.250
bromo,CC(CBr)N(C)C,CC([CH]Br)N(C)C + [H],4.252
ethyl,CCCC(C)N(C)C,CC[CH]C(C)N(C)C + [H],4.275
isopropyl,CC(C)CC(C)N(C)C,CC(C)[CH]C(C)N(C)C + [H],4.283
fluoro,CC(CF)N(C)C,CC([CH]F)N(C)C + [H],4.298
methylsulfonyl,CC(CS(C)(=O)=O)N(C)C,CC([CH]S(C)(=O)=O)N(C)C + [H],4.386
H,CC(C)N(C)C,[CH2]C(C)N(C)C + [H],4.390

substituent,molecule,product,bond dissociation enthalpy (eV)
phenyl,Clc1ccc(-c2ccccc2)[nH]1,Clc1c[c]c(-c2ccccc2)[nH]1 + [H],5.172
acetyl,CC(=O)c1ccc(Cl)[nH]1,CC(=O)c1[c]cc(Cl)[nH]1 + [H],5.174
ethyl,CCc1ccc(Cl)[nH]1,CCc1[c]cc(Cl)[nH]1 + [H],5.175
cyclopropyl,Clc1ccc(C2CC2)[nH]1,Clc1c[c]c(C2CC2)[nH]1 + [H],5.178
hydroxymethyl,OCc1ccc(Cl)[nH]1,OCc1[c]cc(Cl)[nH]1 + [H],5.179
H,Clc1ccc[nH]1,Clc1c[c]c[nH]1 + [H],5.180
amino,Nc1ccc(Cl)[nH]1,Nc1[c]cc(Cl)[nH]1 + [H],5.182
dimethylamino,CN(C)c1ccc(Cl)[nH]1,CN(C)c1[c]cc(Cl)[nH]1 + [H],5.183
vinyl,C=Cc1ccc(Cl)[nH]1,C=Cc1[c]cc(Cl)[nH]1 + [H],5.185
methylthio,CSc1ccc(Cl)[nH]1,CSc1[c]cc(Cl)[nH]1 + [H],5.189
formyl,O=Cc1ccc(Cl)[nH]1,O=Cc1[c]cc(Cl)[nH]1 + [H],5.196
mercapto,Sc1ccc(Cl)[nH]1,Sc1[c]cc(Cl)[nH]1 + [H],5.204
acetamido,CC(=O)Nc1ccc(Cl)[nH]1,CC(=O)Nc1[c]cc(Cl)[nH]1 + [H],5.208
methoxycarbonyl,COC(=O)c1ccc(Cl)[nH]1,COC(=O)c1[c]cc(Cl)[nH]1 + [H],5.215
methoxy,COc1ccc(Cl)[nH]1,COc1[c]cc(Cl)[nH]1 + [H],5.216
bromo,Clc1ccc(Br)[nH]1,Clc1c[c]c(Br)[nH]1 + [H],5.233
methylsulfonyl,CS(=O)(=O)c1ccc(Cl)[nH]1,CS(=O)(=O)c1[c]cc(Cl)[nH]1 + [H],5.234
chloro,Clc1ccc(Cl)[nH]1,Clc1[c]cc(Cl)[nH]1 + [H],5.240
acetoxy,CC(=O)Oc1ccc(Cl)[nH]1,CC(=O)Oc1[c]cc(Cl)[nH]1 + [H],5.245
nitro,O=[N+]([O-])c1ccc(Cl)[nH]1,O=[N+]([O-])c1[c]cc(Cl)[nH]1 + [H],5.280

substituent,molecule,product,bond dissociation enthalpy (eV)
acetamido,CC(=O)NCOC(=O)OCF,CC(=O)NCO[C]=O + [O]CF,4.149
fluoro,O=C(OCF)OCF,O=[C]OCF + [O]CF,4.192
methoxymethyl,COCCOC(=O)OCF,COCCO[C]=O + [O]CF,4.193
cyclobutyl,O=C(OCF)OCC1CCC1,O=[C]OCC1CCC1 + [O]CF,4.205
aminomethyl,NCCOC(=O)OCF,NCCO[C]=O + [O]CF,4.211
H,COC(=O)OCF,CO[C]=O + [O]CF,4.215
2-hydroxyethyl,O=C(OCF)OCCCO,O=[C]OCCCO + [O]CF,4.238
nitro,O=C(OCF)OC[N+](=O)[O-],O=[C]OC[N+](=O)[O-] + [O]CF,4.319